Torsional energies, computed (isolated molecules, the rest relaxed at each angle, atoms numbered as in the SMILES, hydrogens last, from a machine-learned potential, ±0.4 kJ/mol)

**N#CC[C@@H]1C=N1**

{"c2_c3_c4_c5_angle_degrees": 0, "torsional_energy_kj_per_mol": 1}
{"c2_c3_c4_c5_angle_degrees": 15, "torsional_energy_kj_per_mol": 1}
{"c2_c3_c4_c5_angle_degrees": 30, "torsional_energy_kj_per_mol": 3}
{"c2_c3_c4_c5_angle_degrees": 45, "torsional_energy_kj_per_mol": 7}
{"c2_c3_c4_c5_angle_degrees": 60, "torsional_energy_kj_per_mol": 10}
{"c2_c3_c4_c5_angle_degrees": 75, "torsional_energy_kj_per_mol": 12}
{"c2_c3_c4_c5_angle_degrees": 90, "torsional_energy_kj_per_mol": 12}
{"c2_c3_c4_c5_angle_degrees": 105, "torsional_energy_kj_per_mol": 9}
{"c2_c3_c4_c5_angle_degrees": 120, "torsional_energy_kj_per_mol": 6}
{"c2_c3_c4_c5_angle_degrees": 135, "torsional_energy_kj_per_mol": 3}
{"c2_c3_c4_c5_angle_degrees": 150, "torsional_energy_kj_per_mol": 3}
{"c2_c3_c4_c5_angle_degrees": 165, "torsional_energy_kj_per_mol": 4}
{"c2_c3_c4_c5_angle_degrees": 180, "torsional_energy_kj_per_mol": 6}
{"c2_c3_c4_c5_angle_degrees": 195, "torsional_energy_kj_per_mol": 7}
{"c2_c3_c4_c5_angle_degrees": 210, "torsional_energy_kj_per_mol": 6}
{"c2_c3_c4_c5_angle_degrees": 225, "torsional_energy_kj_per_mol": 4}
{"c2_c3_c4_c5_angle_degrees": 240, "torsional_energy_kj_per_mol": 2}
{"c2_c3_c4_c5_angle_degrees": 255, "torsional_energy_kj_per_mol": 0}
{"c2_c3_c4_c5_angle_degrees": 270, "torsional_energy_kj_per_mol": 0}
{"c2_c3_c4_c5_angle_degrees": 285, "torsional_energy_kj_per_mol": 1}
{"c2_c3_c4_c5_angle_degrees": 300, "torsional_energy_kj_per_mol": 2}
{"c2_c3_c4_c5_angle_degrees": 315, "torsional_energy_kj_per_mol": 3}
{"c2_c3_c4_c5_angle_degrees": 330, "torsional_energy_kj_per_mol": 2}
{"c2_c3_c4_c5_angle_degrees": 345, "torsional_energy_kj_per_mol": 1}

**CC(=O)CN1CC1**

{"c1_c2_c4_n5_angle_degrees": 0, "torsional_energy_kj_per_mol": 1}
{"c1_c2_c4_n5_angle_degrees": 15, "torsional_energy_kj_per_mol": 0}
{"c1_c2_c4_n5_angle_degrees": 30, "torsional_energy_kj_per_mol": 0}
{"c1_c2_c4_n5_angle_degrees": 45, "torsional_energy_kj_per_mol": 1}
{"c1_c2_c4_n5_angle_degrees": 60, "torsional_energy_kj_per_mol": 1}
{"c1_c2_c4_n5_angle_degrees": 75, "torsional_energy_kj_per_mol": 3}
{"c1_c2_c4_n5_angle_degrees": 90, "torsional_energy_kj_per_mol": 5}
{"c1_c2_c4_n5_angle_degrees": 105, "torsional_energy_kj_per_mol": 7}
{"c1_c2_c4_n5_angle_degrees": 120, "torsional_energy_kj_per_mol": 9}
{"c1_c2_c4_n5_angle_degrees": 135, "torsional_energy_kj_per_mol": 8}
{"c1_c2_c4_n5_angle_degrees": 150, "torsional_energy_kj_per_mol": 6}
{"c1_c2_c4_n5_angle_degrees": 165, "torsional_energy_kj_per_mol": 5}
{"c1_c2_c4_n5_angle_degrees": 180, "torsional_energy_kj_per_mol": 7}
{"c1_c2_c4_n5_angle_degrees": 195, "torsional_energy_kj_per_mol": 5}
{"c1_c2_c4_n5_angle_degrees": 210, "torsional_energy_kj_per_mol": 6}
{"c1_c2_c4_n5_angle_degrees": 225, "torsional_energy_kj_per_mol": 8}
{"c1_c2_c4_n5_angle_degrees": 240, "torsional_energy_kj_per_mol": 9}
{"c1_c2_c4_n5_angle_degrees": 255, "torsional_energy_kj_per_mol": 7}
{"c1_c2_c4_n5_angle_degrees": 270, "torsional_energy_kj_per_mol": 5}
{"c1_c2_c4_n5_angle_degrees": 285, "torsional_energy_kj_per_mol": 3}
{"c1_c2_c4_n5_angle_degrees": 300, "torsional_energy_kj_per_mol": 1}
{"c1_c2_c4_n5_angle_degrees": 315, "torsional_energy_kj_per_mol": 1}
{"c1_c2_c4_n5_angle_degrees": 330, "torsional_energy_kj_per_mol": 0}
{"c1_c2_c4_n5_angle_degrees": 345, "torsional_energy_kj_per_mol": 0}

**C[S@@](=O)c1cnc[nH]1**

{"c1_s2_c4_c5_angle_degrees": 0, "torsional_energy_kj_per_mol": 10}
{"c1_s2_c4_c5_angle_degrees": 15, "torsional_energy_kj_per_mol": 8}
{"c1_s2_c4_c5_angle_degrees": 30, "torsional_energy_kj_per_mol": 6}
{"c1_s2_c4_c5_angle_degrees": 45, "torsional_energy_kj_per_mol": 3}
{"c1_s2_c4_c5_angle_degrees": 60, "torsional_energy_kj_per_mol": 1}
{"c1_s2_c4_c5_angle_degrees": 75, "torsional_energy_kj_per_mol": 0}
{"c1_s2_c4_c5_angle_degrees": 90, "torsional_energy_kj_per_mol": 0}
{"c1_s2_c4_c5_angle_degrees": 105, "torsional_energy_kj_per_mol": 2}
{"c1_s2_c4_c5_angle_degrees": 120, "torsional_energy_kj_per_mol": 5}
{"c1_s2_c4_c5_angle_degrees": 135, "torsional_energy_kj_per_mol": 9}
{"c1_s2_c4_c5_angle_degrees": 150, "torsional_energy_kj_per_mol": 13}
{"c1_s2_c4_c5_angle_degrees": 165, "torsional_energy_kj_per_mol": 19}
{"c1_s2_c4_c5_angle_degrees": 180, "torsional_energy_kj_per_mol": 24}
{"c1_s2_c4_c5_angle_degrees": 195, "torsional_energy_kj_per_mol": 26}
{"c1_s2_c4_c5_angle_degrees": 210, "torsional_energy_kj_per_mol": 24}
{"c1_s2_c4_c5_angle_degrees": 225, "torsional_energy_kj_per_mol": 21}
{"c1_s2_c4_c5_angle_degrees": 240, "torsional_energy_kj_per_mol": 18}
{"c1_s2_c4_c5_angle_degrees": 255, "torsional_energy_kj_per_mol": 17}
{"c1_s2_c4_c5_angle_degrees": 270, "torsional_energy_kj_per_mol": 17}
{"c1_s2_c4_c5_angle_degrees": 285, "torsional_energy_kj_per_mol": 16}
{"c1_s2_c4_c5_angle_degrees": 300, "torsional_energy_kj_per_mol": 15}
{"c1_s2_c4_c5_angle_degrees": 315, "torsional_energy_kj_per_mol": 14}
{"c1_s2_c4_c5_angle_degrees": 330, "torsional_energy_kj_per_mol": 13}
{"c1_s2_c4_c5_angle_degrees": 345, "torsional_energy_kj_per_mol": 11}

**OC=C=Cc1ccncc1**

{"c3_c4_c5_c6_angle_degrees": 0, "torsional_energy_kj_per_mol": 0}
{"c3_c4_c5_c6_angle_degrees": 15, "torsional_energy_kj_per_mol": 1}
{"c3_c4_c5_c6_angle_degrees": 30, "torsional_energy_kj_per_mol": 4}
{"c3_c4_c5_c6_angle_degrees": 45, "torsional_energy_kj_per_mol": 8}
{"c3_c4_c5_c6_angle_degrees": 60, "torsional_energy_kj_per_mol": 14}
{"c3_c4_c5_c6_angle_degrees": 75, "torsional_energy_kj_per_mol": 19}
{"c3_c4_c5_c6_angle_degrees": 90, "torsional_energy_kj_per_mol": 21}
{"c3_c4_c5_c6_angle_degrees": 105, "torsional_energy_kj_per_mol": 19}
{"c3_c4_c5_c6_angle_degrees": 120, "torsional_energy_kj_per_mol": 14}
{"c3_c4_c5_c6_angle_degrees": 135, "torsional_energy_kj_per_mol": 8}
{"c3_c4_c5_c6_angle_degrees": 150, "torsional_energy_kj_per_mol": 4}
{"c3_c4_c5_c6_angle_degrees": 165, "torsional_energy_kj_per_mol": 1}
{"c3_c4_c5_c6_angle_degrees": 180, "torsional_energy_kj_per_mol": 0}
{"c3_c4_c5_c6_angle_degrees": 195, "torsional_energy_kj_per_mol": 1}
{"c3_c4_c5_c6_angle_degrees": 210, "torsional_energy_kj_per_mol": 4}
{"c3_c4_c5_c6_angle_degrees": 225, "torsional_energy_kj_per_mol": 8}
{"c3_c4_c5_c6_angle_degrees": 240, "torsional_energy_kj_per_mol": 14}
{"c3_c4_c5_c6_angle_degrees": 255, "torsional_energy_kj_per_mol": 19}
{"c3_c4_c5_c6_angle_degrees": 270, "torsional_energy_kj_per_mol": 21}
{"c3_c4_c5_c6_angle_degrees": 285, "torsional_energy_kj_per_mol": 19}
{"c3_c4_c5_c6_angle_degrees": 300, "torsional_energy_kj_per_mol": 14}
{"c3_c4_c5_c6_angle_degrees": 315, "torsional_energy_kj_per_mol": 8}
{"c3_c4_c5_c6_angle_degrees": 330, "torsional_energy_kj_per_mol": 4}
{"c3_c4_c5_c6_angle_degrees": 345, "torsional_energy_kj_per_mol": 1}